Bond strengths, calculated (gas phase, 298.15 K, from a machine-learned potential, ±2 kJ/mol)

N#Cc1ccc(C=COCN)cc1:

bond	radicals formed	bond dissociation enthalpy (kJ/mol)
C-C	[C]#N + NCOC=Cc1cc[c]cc1	564.7
C-C	N#Cc1cc[c]cc1 + [CH]=COCN	500.5
C-O	[CH]=Cc1ccc(C#N)cc1 + NC[O]	421.1
C-O	N#Cc1ccc(C=C[O])cc1 + [CH2]N	238.0
C-N	[CH2]OC=Cc1ccc(C#N)cc1 + [NH2] (amino radical)	376.2
C-H	N#Cc1[c]cc(C=COCN)cc1 + [H] (hydrogen atom)	477.3
C-H	N#Cc1c[c]c(C=COCN)cc1 + [H] (hydrogen atom)	470.3
C-H	N#Cc1ccc([C]=COCN)cc1 + [H] (hydrogen atom)	438.5
C-H	N#Cc1ccc(C=[C]OCN)cc1 + [H] (hydrogen atom)	449.7
C-H	N#Cc1ccc(C=CO[CH]N)cc1 + [H] (hydrogen atom)	402.1
N-H	N#Cc1ccc(C=COC[NH])cc1 + [H] (hydrogen atom)	433.3

N#Cc1ccc(C=COCc2ccco2)cc1:

bond	radicals formed	bond dissociation enthalpy (kJ/mol)
C-C	[C]#N + [c]1ccc(C=COCc2ccco2)cc1	566.0
C-C	N#Cc1cc[c]cc1 + [CH]=COCc1ccco1	498.7
C-O	[CH]=Cc1ccc(C#N)cc1 + [O]Cc1ccco1	423.9
C-O	N#Cc1ccc(C=C[O])cc1 + [CH2]c1ccco1	173.7
C-C	[CH2]OC=Cc1ccc(C#N)cc1 + [c]1ccco1	455.8
C-H	N#Cc1[c]cc(C=COCc2ccco2)cc1 + [H] (hydrogen atom)	477.3
C-H	N#Cc1c[c]c(C=COCc2ccco2)cc1 + [H] (hydrogen atom)	473.6
C-H	N#Cc1ccc([C]=COCc2ccco2)cc1 + [H] (hydrogen atom)	434.2
C-H	N#Cc1ccc(C=[C]OCc2ccco2)cc1 + [H] (hydrogen atom)	448.4
C-H	N#Cc1ccc(C=CO[CH]c2ccco2)cc1 + [H] (hydrogen atom)	357.2
C-H	N#Cc1ccc(C=COCc2[c]cco2)cc1 + [H] (hydrogen atom)	501.9
C-H	N#Cc1ccc(C=COCc2c[c]co2)cc1 + [H] (hydrogen atom)	503.2
C-H	N#Cc1ccc(C=COCc2cc[c]o2)cc1 + [H] (hydrogen atom)	502.2

N#Cc1ccc(COC=CCN)cc1:

bond	radicals formed	bond dissociation enthalpy (kJ/mol)
C-C	[C]#N + NCC=COCc1cc[c]cc1	560.9
C-C	N#Cc1cc[c]cc1 + [CH2]OC=CCN	423.3
C-O	[CH2]c1ccc(C#N)cc1 + NCC=C[O]	205.8
C-O	N#Cc1ccc(C[O])cc1 + [CH]=CCN	420.4
C-C	[CH]=COCc1ccc(C#N)cc1 + [CH2]N	395.2
C-N	[CH2]C=COCc1ccc(C#N)cc1 + [NH2] (amino radical)	293.6
C-H	N#Cc1[c]cc(COC=CCN)cc1 + [H] (hydrogen atom)	478.2
C-H	N#Cc1c[c]c(COC=CCN)cc1 + [H] (hydrogen atom)	473.9
C-H	N#Cc1ccc([CH]OC=CCN)cc1 + [H] (hydrogen atom)	349.8
C-H	N#Cc1ccc(CO[C]=CCN)cc1 + [H] (hydrogen atom)	452.7
C-H	N#Cc1ccc(COC=[C]CN)cc1 + [H] (hydrogen atom)	458.7
C-H	N#Cc1ccc(COC=C[CH]N)cc1 + [H] (hydrogen atom)	332.4
N-H	N#Cc1ccc(COC=CC[NH])cc1 + [H] (hydrogen atom)	421.9